Computed enthalpies of homolysis (isolated molecules, 298.15 K, machine-learned potential, ±1.8 kJ/mol)

O=CC#[N+][O-]:

{"bond": "C-H", "radicals_formed": "O=[C]C#[N+][O-] + [H] (hydrogen atom)", "enthalpy_of_homolysis_kj_per_mol": 360}
{"bond": "C-C", "radicals_formed": "[CH]=O (formyl radical) + [C]#[N+][O-]", "enthalpy_of_homolysis_kj_per_mol": 353}

CCC1CC1 (ethylcyclopropane):

{"bond": "C-H", "radicals_formed": "CCC1[CH]C1 + [H] (hydrogen atom)", "enthalpy_of_homolysis_kj_per_mol": 455}
{"bond": "C-H", "radicals_formed": "CC[C]1CC1 + [H] (hydrogen atom)", "enthalpy_of_homolysis_kj_per_mol": 444}
{"bond": "C-H", "radicals_formed": "[CH2]CC1CC1 + [H] (hydrogen atom)", "enthalpy_of_homolysis_kj_per_mol": 424}
{"bond": "C-C", "radicals_formed": "[CH2]C (ethyl radical) + [CH]1CC1", "enthalpy_of_homolysis_kj_per_mol": 409}
{"bond": "C-H", "radicals_formed": "C[CH]C1CC1 + [H] (hydrogen atom)", "enthalpy_of_homolysis_kj_per_mol": 406}
{"bond": "C-C", "radicals_formed": "[CH3] (methyl radical) + [CH2]C1CC1", "enthalpy_of_homolysis_kj_per_mol": 363}

C#CCCOCN(C)C:

{"bond": "C-H", "radicals_formed": "[C]#CCCOCN(C)C + [H] (hydrogen atom)", "enthalpy_of_homolysis_kj_per_mol": 558}
{"bond": "C-C", "radicals_formed": "[C]#C + [CH2]COCN(C)C", "enthalpy_of_homolysis_kj_per_mol": 527}
{"bond": "C-H", "radicals_formed": "C#CC[CH]OCN(C)C + [H] (hydrogen atom)", "enthalpy_of_homolysis_kj_per_mol": 400}
{"bond": "C-H", "radicals_formed": "C#CCCO[CH]N(C)C + [H] (hydrogen atom)", "enthalpy_of_homolysis_kj_per_mol": 395}
{"bond": "C-H", "radicals_formed": "C#CCCOCN([CH2])C + [H] (hydrogen atom)", "enthalpy_of_homolysis_kj_per_mol": 392}
{"bond": "C-H", "radicals_formed": "C#C[CH]COCN(C)C + [H] (hydrogen atom)", "enthalpy_of_homolysis_kj_per_mol": 379}
{"bond": "C-O", "radicals_formed": "C#CC[CH2] + CN(C)C[O]", "enthalpy_of_homolysis_kj_per_mol": 360}
{"bond": "C-O", "radicals_formed": "C#CCC[O] + [CH2]N(C)C", "enthalpy_of_homolysis_kj_per_mol": 341}
{"bond": "C-N", "radicals_formed": "C#CCCO[CH2] + C[N]C", "enthalpy_of_homolysis_kj_per_mol": 337}
{"bond": "C-N", "radicals_formed": "C#CCCOC[N]C + [CH3] (methyl radical)", "enthalpy_of_homolysis_kj_per_mol": 334}
{"bond": "C-C", "radicals_formed": "C#C[CH2] + [CH2]OCN(C)C", "enthalpy_of_homolysis_kj_per_mol": 316}

C#CC1CCCC1CC:

{"bond": "C-H", "radicals_formed": "[C]#CC1CCCC1CC + [H] (hydrogen atom)", "enthalpy_of_homolysis_kj_per_mol": 556}
{"bond": "C-C", "radicals_formed": "[C]#C + CCC1[CH]CCC1", "enthalpy_of_homolysis_kj_per_mol": 513}
{"bond": "C-H", "radicals_formed": "C#CC1CCCC1C[CH2] + [H] (hydrogen atom)", "enthalpy_of_homolysis_kj_per_mol": 425}
{"bond": "C-H", "radicals_formed": "C#CC1CCCC1[CH]C + [H] (hydrogen atom)", "enthalpy_of_homolysis_kj_per_mol": 413}
{"bond": "C-H", "radicals_formed": "C#CC1[CH]CCC1CC + [H] (hydrogen atom)", "enthalpy_of_homolysis_kj_per_mol": 410}
{"bond": "C-H", "radicals_formed": "C#CC1CC[CH]C1CC + [H] (hydrogen atom)", "enthalpy_of_homolysis_kj_per_mol": 405}
{"bond": "C-H", "radicals_formed": "C#CC1C[CH]CC1CC + [H] (hydrogen atom)", "enthalpy_of_homolysis_kj_per_mol": 403}
{"bond": "C-H", "radicals_formed": "C#CC1CCC[C]1CC + [H] (hydrogen atom)", "enthalpy_of_homolysis_kj_per_mol": 402}
{"bond": "C-C", "radicals_formed": "C#CC1CCCC1[CH2] + [CH3] (methyl radical)", "enthalpy_of_homolysis_kj_per_mol": 375}
{"bond": "C-C", "radicals_formed": "C#CC1[CH]CCC1 + [CH2]C (ethyl radical)", "enthalpy_of_homolysis_kj_per_mol": 365}
{"bond": "C-H", "radicals_formed": "C#C[C]1CCCC1CC + [H] (hydrogen atom)", "enthalpy_of_homolysis_kj_per_mol": 356}

C#CC(=O)OC (methoxycarbonylacetylene):

{"bond": "C-H", "radicals_formed": "[C]#CC(=O)OC + [H] (hydrogen atom)", "enthalpy_of_homolysis_kj_per_mol": 560}
{"bond": "C-C", "radicals_formed": "[C]#C + CO[C]=O", "enthalpy_of_homolysis_kj_per_mol": 510}
{"bond": "C-H", "radicals_formed": "C#CC(=O)O[CH2] + [H] (hydrogen atom)", "enthalpy_of_homolysis_kj_per_mol": 417}
{"bond": "C-O", "radicals_formed": "C#C[C]=O + C[O] (methoxy radical)", "enthalpy_of_homolysis_kj_per_mol": 407}
{"bond": "C-O", "radicals_formed": "C#CC([O])=O + [CH3] (methyl radical)", "enthalpy_of_homolysis_kj_per_mol": 369}

ON=CNc1cocn1:

{"bond": "C-H", "radicals_formed": "ON=CNc1co[c]n1 + [H] (hydrogen atom)", "enthalpy_of_homolysis_kj_per_mol": 500}
{"bond": "C-H", "radicals_formed": "ON=CNc1[c]ocn1 + [H] (hydrogen atom)", "enthalpy_of_homolysis_kj_per_mol": 499}
{"bond": "C-H", "radicals_formed": "ON=[C]Nc1cocn1 + [H] (hydrogen atom)", "enthalpy_of_homolysis_kj_per_mol": 451}
{"bond": "C-N", "radicals_formed": "[NH]C=NO + [c]1cocn1", "enthalpy_of_homolysis_kj_per_mol": 398}
{"bond": "O-H", "radicals_formed": "[O]N=CNc1cocn1 + [H] (hydrogen atom)", "enthalpy_of_homolysis_kj_per_mol": 377}
{"bond": "C-N", "radicals_formed": "[CH]=NO + [NH]c1cocn1", "enthalpy_of_homolysis_kj_per_mol": 361}
{"bond": "N-H", "radicals_formed": "ON=C[N]c1cocn1 + [H] (hydrogen atom)", "enthalpy_of_homolysis_kj_per_mol": 357}
{"bond": "N-O", "radicals_formed": "[OH] (hydroxyl radical) + [N]=CNc1cocn1", "enthalpy_of_homolysis_kj_per_mol": 267}

NNC1CSCN1:

{"bond": "N-H", "radicals_formed": "NNC1CSC[N]1 + [H] (hydrogen atom)", "enthalpy_of_homolysis_kj_per_mol": 396}
{"bond": "C-H", "radicals_formed": "NN[C]1CSCN1 + [H] (hydrogen atom)", "enthalpy_of_homolysis_kj_per_mol": 391}
{"bond": "C-H", "radicals_formed": "NNC1[CH]SCN1 + [H] (hydrogen atom)", "enthalpy_of_homolysis_kj_per_mol": 379}
{"bond": "C-H", "radicals_formed": "NNC1CS[CH]N1 + [H] (hydrogen atom)", "enthalpy_of_homolysis_kj_per_mol": 371}
{"bond": "N-H", "radicals_formed": "[NH]NC1CSCN1 + [H] (hydrogen atom)", "enthalpy_of_homolysis_kj_per_mol": 344}
{"bond": "N-H", "radicals_formed": "N[N]C1CSCN1 + [H] (hydrogen atom)", "enthalpy_of_homolysis_kj_per_mol": 334}
{"bond": "N-N", "radicals_formed": "[NH2] (amino radical) + [NH]C1CSCN1", "enthalpy_of_homolysis_kj_per_mol": 279}
{"bond": "C-N", "radicals_formed": "[NH]N + [CH]1CSCN1", "enthalpy_of_homolysis_kj_per_mol": 274}

N#CC1=NNCC1:

{"bond": "C-C", "radicals_formed": "[C]#N + [C]1=NNCC1", "enthalpy_of_homolysis_kj_per_mol": 552}
{"bond": "C-H", "radicals_formed": "N#CC1=NN[CH]C1 + [H] (hydrogen atom)", "enthalpy_of_homolysis_kj_per_mol": 370}
{"bond": "N-H", "radicals_formed": "N#CC1=N[N]CC1 + [H] (hydrogen atom)", "enthalpy_of_homolysis_kj_per_mol": 363}
{"bond": "C-H", "radicals_formed": "N#CC1=NNC[CH]1 + [H] (hydrogen atom)", "enthalpy_of_homolysis_kj_per_mol": 344}